# Computed electron affinities of radicals (isolated molecules, 298.15 K, from a machine-learned potential, ±2 kJ/mol)

| radical | anion | electron affinity (kJ/mol) |
| --- | --- | --- |
| [CH2]C(=O)C(C)(C)CC(C)(C)C | [CH2-]C(=O)C(C)(C)CC(C)(C)C | 192 |